Isomers, calculated (isolated molecules, 298.15 K, machine-learned potential, ±1.1 kJ/mol)

C13H23NS3

isomer: relative enthalpy (kJ/mol)
C1CSC[C@@H]2[C@@H]3CSCC[C@H]3CCN[C@@H]2SC1: 0.0
C1CSC[C@@H]2[C@@H]3CSCC[C@@H]3CCN[C@H]2SC1: 4.7
C1CSC[C@@H]2[C@@H]3CSCC[C@H]3CCN[C@H]2SC1: 6.4
C1CSC[C@@H]2[C@@H]3CSCC[C@@H]3CCN[C@@H]2SC1: 20.0

C13H17NO5S

O=S(=O)(Nc1ccccc1)[C@@H]1CO[C@H]2OCOC[C@H]2C1: 0.0
O=S(=O)(Nc1ccccc1)[C@@H]1CO[C@H]2OCOC[C@@H]2C1: 6.0
O=S(=O)(Nc1ccccc1)[C@@H]1CO[C@@H]2OCOC[C@H]2C1: 7.9
O=S(=O)(Nc1ccccc1)[C@@H]1CO[C@@H]2OCOC[C@@H]2C1: 20.0

C6H9FO2

C=C[C@@H](F)OC/C=C\O: 0.0
C=C[C@@H](F)OC/C=C/O: 9.1